# Calculated conformers (isolated molecules, atoms numbered as in the SMILES, hydrogens last, machine-learned potential, ±0.1 kcal/mol)

## CC(C)(C)C[C@H](O)CCO

conformer: shape | relative energy (kcal/mol)
1: C1-C2-C5-C6 -44°; C2-C5-C6-O7 -58°; C5-C6-O7-H23 -164°; C5-C6-C8-C9 -169°; C6-C8-C9-O10 -62°; hydrogen bond O7-H···O10 1.94 Å | 0.00
2: C1-C2-C5-C6 -180°; C2-C5-C6-O7 -73°; C5-C6-O7-H23 -79°; C5-C6-C8-C9 52°; C6-C8-C9-O10 57°; hydrogen bond O7-H···O10 1.99 Å | 1.11

## NC(=O)CNC(=O)CON=O

1: H12-N1-C2-O3 -177°; N1-C2-C4-N5 -68°; C2-C4-N5-C6 82°; C4-N5-C6-O7 -1°; N5-C6-C8-O9 -1°; hydrogen bond N1-H···O7 2.04 Å | 0.00
2: H12-N1-C2-O3 4°; N1-C2-C4-N5 68°; C2-C4-N5-C6 -83°; C4-N5-C6-O7 2°; N5-C6-C8-O9 2°; hydrogen bond N1-H···O7 2.05 Å | 0.03
3: H12-N1-C2-O3 -1°; N1-C2-C4-N5 -180°; C2-C4-N5-C6 177°; C4-N5-C6-O7 1°; N5-C6-C8-O9 3° | 0.86
4: H12-N1-C2-O3 -9°; N1-C2-C4-N5 -158°; C2-C4-N5-C6 80°; C4-N5-C6-O7 12°; N5-C6-C8-O9 3° | 2.15

## C[S@](=O)C[C@](O)(C#N)C1CCC1

1: C1-S2-C4-C5 88°; S2-C4-C5-O6 57°; C4-C5-O6-H18 -53°; C4-C5-C9-C10 -172°; hydrogen bond O6-H···O3 1.80 Å | 0.00
2: C1-S2-C4-C5 88°; S2-C4-C5-O6 58°; C4-C5-O6-H18 -54°; C4-C5-C9-C10 66°; hydrogen bond O6-H···O3 1.83 Å | 0.18
3: C1-S2-C4-C5 88°; S2-C4-C5-O6 57°; C4-C5-O6-H18 -52°; C4-C5-C9-C10 -73°; hydrogen bond O6-H···O3 1.80 Å | 1.04
4: C1-S2-C4-C5 165°; S2-C4-C5-O6 -67°; C4-C5-O6-H18 43°; C4-C5-C9-C10 176°; hydrogen bond O6-H···O3 1.88 Å | 1.35
5: C1-S2-C4-C5 89°; S2-C4-C5-O6 59°; C4-C5-O6-H18 -54°; C4-C5-C9-C10 -52°; hydrogen bond O6-H···O3 1.82 Å | 2.06

## C[S@](=O)C[C@@](O)(C#N)C1CCC1

1: C1-S2-C4-C5 163°; S2-C4-C5-O6 -66°; C4-C5-O6-H18 45°; C4-C5-C9-C10 66°; hydrogen bond O6-H···O3 1.85 Å | 0.00
2: C1-S2-C4-C5 164°; S2-C4-C5-O6 -65°; C4-C5-O6-H18 44°; C4-C5-C9-C10 173°; hydrogen bond O6-H···O3 1.85 Å | 1.02
3: C1-S2-C4-C5 164°; S2-C4-C5-O6 -68°; C4-C5-O6-H18 46°; C4-C5-C9-C10 47°; hydrogen bond O6-H···O3 1.87 Å | 1.73
4: C1-S2-C4-C5 166°; S2-C4-C5-O6 -66°; C4-C5-O6-H18 44°; C4-C5-C9-C10 51°; hydrogen bond O6-H···O3 1.86 Å | 2.27
5: C1-S2-C4-C5 95°; S2-C4-C5-O6 60°; C4-C5-O6-H18 -60°; C4-C5-C9-C10 -171°; hydrogen bond O6-H···O3 1.87 Å | 3.09